## Reaction enthalpies from bond strengths (calculated, isolated molecules, 298.15 K, bond dissociation enthalpies in kJ/mol, from a machine-learned potential, ±2 kJ/mol)

NCC(N)CC(N)=O + Cl (hydrogen chloride) -> NC(=O)Cl + CC(N)CN: ΔH 29.4 kJ/mol
  broken: C-C in NCC(N)CC(N)=O 378.4, Cl-H in Cl (hydrogen chloride) 431.1
  formed: C-Cl in NC(=O)Cl 353.2, C-H in CC(N)CN 426.9

C=COC(C=C)c1cccs1 + OO (hydrogen peroxide) -> C=COC(O)C=C + Oc1cccs1 (2-hydroxythiophene): ΔH -227.0 kJ/mol
  broken: C-C in C=COC(C=C)c1cccs1 378.9, O-O in OO (hydrogen peroxide) 209.5
  formed: C-O in C=COC(O)C=C 352.8, C-O in Oc1cccs1 (2-hydroxythiophene) 462.6

CC(=O)ONCc1ccc(C(F)(F)F)cc1 + [H][H] (hydrogen) -> CC=O (acetaldehyde) + ONCc1ccc(C(F)(F)F)cc1: ΔH 37.6 kJ/mol
  broken: C-O in CC(=O)ONCc1ccc(C(F)(F)F)cc1 293.8, H-H in [H][H] (hydrogen) 435.4
  formed: C-H in CC=O (acetaldehyde) 372.9, O-H in ONCc1ccc(C(F)(F)F)cc1 318.7